Conformers of CCO[C@H]1N[C@H](C(=O)[C@@]23CCNC[C@H]2CCOC3)C[C@@H]2COC[C@@H]21 (computed, isolated molecules, atoms numbered as in the SMILES, hydrogens last, machine-learned potential, ±0.1 kcal/mol)

{"conformer": "1", "shape": "C1-C2-O3-C4 -176°; C2-O3-C4-N5 74°; N5-C6-C7-O8 160°; C6-C7-C9-C10 73°", "energy_above_the_lowest_kcal_per_mol": 0.00}
{"conformer": "2", "shape": "C1-C2-O3-C4 -107°; C2-O3-C4-N5 72°; N5-C6-C7-O8 161°; C6-C7-C9-C10 73°", "energy_above_the_lowest_kcal_per_mol": 1.47}
{"conformer": "3", "shape": "C1-C2-O3-C4 178°; C2-O3-C4-N5 71°; N5-C6-C7-O8 -70°; C6-C7-C9-C10 -134°; hydrogen bond N12-H···N5 2.25 Å", "energy_above_the_lowest_kcal_per_mol": 5.67}
{"conformer": "4", "shape": "C1-C2-O3-C4 79°; C2-O3-C4-N5 73°; N5-C6-C7-O8 172°; C6-C7-C9-C10 67°", "energy_above_the_lowest_kcal_per_mol": 5.87}
{"conformer": "5", "shape": "C1-C2-O3-C4 169°; C2-O3-C4-N5 74°; N5-C6-C7-O8 -2°; C6-C7-C9-C10 81°; hydrogen bond N5-H···O8 2.06 Å", "energy_above_the_lowest_kcal_per_mol": 5.94}